## Computed bond dissociation enthalpy by substituent (isolated molecules, 298.15 K, from a machine-learned potential, ±0.03 eV)

substituent	molecule	product	bond dissociation enthalpy (eV)
tert-butyl	C=Cc1ccc(C(C)(C)C)s1	C=Cc1c[c]c(C(C)(C)C)s1 + [H]	4.976
acetyl	C=Cc1ccc(C(C)=O)s1	C=Cc1c[c]c(C(C)=O)s1 + [H]	4.996
isopropyl	C=Cc1ccc(C(C)C)s1	C=Cc1c[c]c(C(C)C)s1 + [H]	4.999
ethyl	C=Cc1ccc(CC)s1	C=Cc1c[c]c(CC)s1 + [H]	5.000
benzyl	C=Cc1ccc(Cc2ccccc2)s1	C=Cc1c[c]c(Cc2ccccc2)s1 + [H]	5.003
H	C=Cc1cccs1 (2-vinylthiophene)	C=Cc1c[c]cs1 + [H]	5.009
dimethylamino	C=Cc1ccc(N(C)C)s1	C=Cc1c[c]c(N(C)C)s1 + [H]	5.017
mercapto	C=Cc1ccc(S)s1	C=Cc1c[c]c(S)s1 + [H]	5.042
hydroxy	C=Cc1ccc(O)s1	C=Cc1c[c]c(O)s1 + [H]	5.050
carboxy	C=Cc1ccc(C(=O)O)s1	C=Cc1c[c]c(C(=O)O)s1 + [H]	5.063
trifluoromethyl	C=Cc1ccc(C(F)(F)F)s1	C=Cc1c[c]c(C(F)(F)F)s1 + [H]	5.074
chloro	C=Cc1ccc(Cl)s1	C=Cc1c[c]c(Cl)s1 + [H]	5.081